Acidities of CCCC=CC(=O)OO, computed (gas phase, 298.15 K, ±0.02 eV)

ion formed: atom, deprotonation enthalpy (eV)
- CCCC=CC(=O)O[O-]: O, 15.446